Geometry and vibrations, computed (isolated molecules, Å, at the energy minimum):

**CO/C(=N\O)c1nnn(C(=O)O)c1[N+](=O)[O-], C5H5N5O6**

21
C5H5N5O6
O -3.543 -0.897 -1.460
O -0.488 -2.255 -0.548
N -0.330 2.029 -0.616
C 2.348 -1.506 1.254
H -3.346 2.057 -1.963
O -1.932 -1.666 0.979
H 3.971 1.738 1.039
H 3.079 -1.257 2.015
C -0.994 -0.055 -0.313
N -1.946 0.659 -0.954
C 0.038 0.816 -0.097
C -3.203 0.238 -1.506
O 1.235 -0.596 1.309
O 3.362 1.020 1.226
N -1.158 -1.444 0.067
O -3.871 1.243 -2.040
H 2.810 -1.472 0.270
N -1.505 1.929 -1.132
C 1.299 0.535 0.587
N 2.255 1.372 0.456
H 1.920 -2.487 1.429

Frequencies (harmonic, cm-1): 28, 51, 63, 74, 87, 129, 143, 164, 176, 189, 241, 250, 312, 337, 345, 365, 421, 476, 482, 536, 585, 638, 670, 690, 725, 758, 769, 782, 839, 848, 957, 1022, 1071, 1110, 1180, 1189, 1213, 1236, 1248, 1322, 1371, 1383, 1398, 1438, 1487, 1497, 1510, 1511, 1619, 1629, 1713, 1907, 3067, 3161, 3180, 3659, 3839
Zero-point energy: 353.4 kJ/mol
Entropy at 298.15 K (vibrations below 60 cm^-1 counted as 60): 515.6 J/(mol K)
Rotational constants (GHz): 1.043, 0.379, 0.292

**CO/C(=N/O)n1nnnc1[N+](=O)[O-], C3H4N6O4**

17
C3H4N6O4
O 1.807 0.825 1.290
C -0.834 1.607 -2.239
N 0.559 -3.104 0.060
H -1.911 1.499 -2.133
C 1.040 -1.282 0.998
H -0.550 1.661 -3.282
O -1.183 0.370 1.595
N -1.117 0.910 0.304
H -0.500 2.487 -1.696
N -0.074 -2.204 -0.608
O 1.922 -0.569 2.966
N 1.637 -0.260 1.830
C -0.401 0.184 -0.456
N 1.275 -2.557 1.081
N 0.231 -1.014 -0.039
H -1.729 1.009 2.058
O -0.173 0.440 -1.731

Frequencies (harmonic, cm-1): 34, 66, 91, 121, 166, 187, 199, 228, 275, 307, 331, 363, 372, 438, 557, 597, 654, 694, 716, 745, 773, 845, 984, 1010, 1031, 1089, 1140, 1183, 1188, 1232, 1291, 1342, 1383, 1428, 1491, 1497, 1508, 1530, 1536, 1625, 1738, 3065, 3149, 3194, 3845
Zero-point energy: 282.5 kJ/mol
Entropy at 298.15 K (vibrations below 60 cm^-1 counted as 60): 448.2 J/(mol K)
Rotational constants (GHz): 1.221, 0.749, 0.576

**CO/C(=N\O)n1nnnc1[N+](=O)[O-], C3H4N6O4**

17
C3H4N6O4
N -0.625 -1.077 0.400
N 1.618 -0.811 0.623
H 0.618 1.969 -2.073
N -2.026 -2.594 0.871
C 0.592 -0.511 -0.067
O 2.790 -0.365 0.017
N -2.692 -1.413 0.990
N -2.027 0.920 0.723
C 1.199 1.370 -1.382
N -0.801 -2.410 0.513
H 1.309 1.889 -0.435
C -1.808 -0.510 0.687
H 2.168 1.123 -1.797
O -1.020 1.611 0.828
H 3.461 -0.668 0.634
O -3.173 1.307 0.658
O 0.419 0.169 -1.191

Frequencies (harmonic, cm-1): 22, 67, 108, 112, 160, 187, 202, 234, 257, 331, 353, 382, 392, 418, 475, 586, 657, 702, 717, 774, 838, 857, 965, 985, 1024, 1092, 1152, 1172, 1182, 1229, 1278, 1344, 1376, 1419, 1486, 1500, 1510, 1517, 1537, 1621, 1750, 3081, 3180, 3192, 3836
Zero-point energy: 282.7 kJ/mol
Entropy at 298.15 K (vibrations below 60 cm^-1 counted as 60): 447.6 J/(mol K)
Rotational constants (GHz): 1.260, 0.724, 0.513

**CO/C(=N/c1cc(Cl)sn1)c1c([N+](=O)[O-])ccnc1OP(C)C, C12H12ClN4O4PS**

35
C12H12ClN4O4PS
H -1.447 1.940 -2.939
H -3.054 2.481 -2.448
N 0.524 0.745 1.970
O 2.589 -0.915 -1.208
O 3.039 -1.948 1.359
S -0.507 1.689 2.839
C -2.132 2.016 -2.097
N 2.288 -2.868 1.081
N 1.829 0.865 -0.017
H 3.418 0.787 -2.062
C -1.376 -3.056 0.615
Cl -1.286 4.462 2.019
N -1.673 -1.900 0.009
H -2.743 1.494 0.665
P -2.539 0.349 -1.481
H 0.131 -4.362 1.445
H -1.688 2.636 -1.318
C -0.408 3.020 1.769
C -0.683 -1.077 -0.283
C -3.375 0.835 0.068
O 2.564 -4.056 1.149
C 0.440 2.730 0.743
O -0.964 0.078 -0.894
H 4.272 0.149 -0.644
H -2.212 -3.704 0.837
C -0.090 -3.428 0.957
C 0.669 -1.325 0.029
H 0.696 3.390 -0.069
H 4.333 -0.745 -2.192
C 3.729 -0.118 -1.547
C 1.727 -0.355 -0.360
C 0.934 1.404 0.900
C 0.922 -2.527 0.657
H -3.635 -0.049 0.644
H -4.292 1.363 -0.198

Frequencies (harmonic, cm-1): 21, 30, 41, 59, 59, 67, 80, 90, 98, 111, 141, 175, 180, 186, 196, 206, 222, 227, 232, 243, 252, 282, 307, 320, 358, 369, 393, 402, 434, 505, 510, 525, 551, 597, 631, 658, 693, 698, 709, 720, 720, 730, 756, 761, 798, 819, 835, 844, 854, 855, 857, 875, 903, 973, 986, 999, 1016, 1022, 1045, 1099, 1153, 1182, 1188, 1231, 1237, 1283, 1309, 1318, 1326, 1356, 1390, 1411, 1428, 1449, 1457, 1463, 1468, 1483, 1484, 1493, 1494, 1505, 1552, 1597, 1617, 1652, 1710, 3028, 3032, 3064, 3114, 3123, 3136, 3149, 3149, 3182, 3194, 3245, 3249
Zero-point energy: 635.4 kJ/mol
Entropy at 298.15 K (vibrations below 60 cm^-1 counted as 60): 671.7 J/(mol K)
Rotational constants (GHz): 0.301, 0.166, 0.144

**CO/C(=N\c1cc(Cl)sn1)c1c([N+](=O)[O-])ccnc1OP(C)C, C12H12ClN4O4PS**

35
C12H12ClN4O4PS
O -3.370 -0.165 -0.612
H 2.826 3.068 1.341
C -1.494 -2.314 -3.008
N 0.173 2.314 1.680
C -0.947 3.048 1.641
H -2.154 -1.371 1.498
C -2.011 1.488 0.230
N 0.799 -1.867 -3.120
N -0.484 -0.377 -1.827
C -0.883 0.697 0.236
H 4.574 -0.510 1.967
O 1.300 0.433 1.003
C -0.715 -0.530 -0.591
P 2.562 0.785 2.094
C -0.371 -1.526 -2.625
O -3.953 1.904 -0.929
C 3.589 -0.599 1.506
N -3.204 1.043 -0.504
O -0.762 -1.733 -0.002
H -1.190 -2.859 1.605
H -0.930 3.967 2.211
H -2.960 3.301 0.895
C -1.074 -3.306 -3.842
H 3.468 1.922 0.135
H -2.508 -2.148 -2.683
H 3.150 -1.543 1.823
H 3.692 -0.592 0.422
S 0.615 -3.192 -4.083
C -1.163 -1.802 1.368
C -2.072 2.690 0.923
C 0.196 1.183 0.998
H 4.381 2.270 1.620
C 3.382 2.146 1.198
Cl -2.023 -4.520 -4.577
H -0.438 -1.302 2.008

Frequencies (harmonic, cm-1): 10, 18, 34, 37, 48, 58, 76, 87, 91, 118, 127, 139, 171, 178, 192, 199, 205, 208, 224, 242, 255, 278, 307, 314, 335, 370, 396, 419, 446, 499, 507, 526, 547, 618, 636, 644, 674, 694, 713, 723, 724, 729, 752, 764, 792, 807, 836, 842, 846, 852, 856, 877, 904, 975, 977, 987, 1019, 1041, 1050, 1107, 1145, 1178, 1194, 1216, 1234, 1279, 1311, 1315, 1331, 1357, 1393, 1400, 1420, 1451, 1457, 1466, 1468, 1480, 1486, 1499, 1508, 1513, 1562, 1597, 1615, 1660, 1740, 3033, 3036, 3049, 3120, 3127, 3132, 3138, 3150, 3171, 3196, 3242, 3243
Zero-point energy: 634.1 kJ/mol
Entropy at 298.15 K (vibrations below 60 cm^-1 counted as 60): 681.9 J/(mol K)
Rotational constants (GHz): 0.295, 0.131, 0.100

**CO/C(=N\c1nc(CCO)c(N(C)C)o1)c1ncco1, C12H16N4O4**

36
C12H16N4O4
O -3.414 0.742 -1.396
N 1.345 0.752 0.180
H -3.354 -2.274 0.111
N -0.882 -0.041 -0.442
H -0.394 -5.152 1.238
H 1.507 3.025 -2.911
H 0.572 4.173 -1.935
O 0.407 2.182 -1.351
H -2.468 0.884 -1.255
C 4.048 4.184 -0.295
O 0.449 -1.211 0.899
C 1.391 1.808 -0.544
H -3.798 0.170 0.561
C -1.547 -1.200 -0.054
H 5.549 2.823 0.663
H -1.273 -2.266 3.265
C -0.107 -4.203 0.787
N 2.757 3.894 -0.705
H 4.476 5.162 -0.412
N -0.884 -3.133 1.405
C 4.596 3.068 0.235
H -4.839 -0.500 -0.699
H -2.921 -1.843 -1.546
C 0.578 3.181 -2.369
H -0.962 -4.007 3.293
C 2.598 2.643 -0.399
H -0.270 3.038 -3.029
C -0.661 -3.061 2.846
H 0.972 -4.064 0.919
O 3.677 2.071 0.176
H -0.331 -4.240 -0.277
C -2.934 -1.484 -0.514
H 0.388 -2.871 3.098
C 0.277 -0.101 0.150
C -0.738 -1.913 0.765
C -3.811 -0.237 -0.457

Frequencies (harmonic, cm-1): 12, 26, 36, 44, 51, 61, 98, 107, 136, 140, 161, 182, 206, 219, 223, 226, 242, 273, 319, 338, 355, 372, 378, 452, 498, 524, 592, 614, 620, 624, 660, 672, 740, 760, 767, 784, 786, 817, 879, 884, 932, 948, 949, 969, 1026, 1059, 1068, 1077, 1087, 1104, 1120, 1122, 1148, 1159, 1162, 1180, 1186, 1191, 1230, 1237, 1242, 1244, 1321, 1334, 1335, 1360, 1393, 1412, 1419, 1442, 1468, 1471, 1482, 1491, 1494, 1502, 1504, 1507, 1509, 1518, 1526, 1538, 1556, 1595, 1687, 1709, 2993, 2997, 2999, 3039, 3072, 3089, 3090, 3094, 3096, 3135, 3137, 3166, 3184, 3278, 3307, 3693
Zero-point energy: 755.2 kJ/mol
Entropy at 298.15 K (vibrations below 60 cm^-1 counted as 60): 611.4 J/(mol K)
Rotational constants (GHz): 0.539, 0.188, 0.146